Electron affinities of radicals, calculated (isolated molecules, 298.15 K, from a machine-learned potential, ±0.5 kcal/mol):

{"radical": "[NH]C(=O)c1ccncn1", "anion": "[NH-]C(=O)c1ccncn1", "electron_affinity_kcal_per_mol": 75.4}